Binding of pairs of molecules, calculated (isolated molecules, best geometry found, against the relaxed molecules far apart, ±0.4 kJ/mol):

pair	interaction energy (kJ/mol)
hydrogen ([H][H]) with glyoxal (O=CC=O)	-3
OCCCCBr with acetylene (C#C)	-14